## Computed bond strengths (gas phase, 298.15 K, some bonds left out, from a machine-learned potential, ±0.5 kcal/mol)

### Fc1ccc(Cc2cccc(S)c2)cc1

bond: radicals formed, bond dissociation enthalpy (kcal/mol)
S-H: Fc1ccc(Cc2cccc([S])c2)cc1 + [H] (hydrogen atom), 80.3
C-H: Fc1ccc([CH]c2cccc(S)c2)cc1 + [H] (hydrogen atom), 83.1
C-S: Fc1ccc(Cc2c[c]ccc2)cc1 + [SH] (sulfanyl radical), 87.7
C-C: [CH2]c1ccc(F)cc1 + Sc1c[c]ccc1, 90.8
C-C: Fc1cc[c]cc1 + [CH2]c1cccc(S)c1, 91.4
C-H: Fc1ccc(Cc2c[c]cc(S)c2)cc1 + [H] (hydrogen atom), 112.5
C-H: Fc1c[c]c(Cc2cccc(S)c2)cc1 + [H] (hydrogen atom), 112.9
C-H: Fc1ccc(Cc2[c]c(S)ccc2)cc1 + [H] (hydrogen atom), 113.0
C-H: Fc1ccc(Cc2cc[c]c(S)c2)cc1 + [H] (hydrogen atom), 113.1
C-H: Fc1ccc(Cc2[c]ccc(S)c2)cc1 + [H] (hydrogen atom), 113.4
C-H: Fc1[c]cc(Cc2cccc(S)c2)cc1 + [H] (hydrogen atom), 115.1
C-F: [F] (fluorine atom) + Sc1cccc(Cc2cc[c]cc2)c1, 126.6

### CC(=O)OCOC(=O)C(N)O

C-N: CC(=O)OCOC(=O)[CH]O + [NH2] (amino radical), 76.1
C-H: CC(=O)OCOC(=O)[C](N)O + [H] (hydrogen atom), 79.0
C-O: CC(=O)OCOC(=O)[CH]N + [OH] (hydroxyl radical), 79.1
C-C: CC(=O)OCO[C]=O + N[CH]O, 88.2
C-O: CC([O])=O + [CH2]OC(=O)C(N)O, 89.9
C-O: C[C]=O (acetyl radical) + NC(O)C(=O)OC[O], 96.7
C-C: [CH3] (methyl radical) + NC(O)C(=O)OCO[C]=O, 97.1
C-O: CC(=O)OC[O] + NC(O)[C]=O, 97.8
C-H: [CH2]C(=O)OCOC(=O)C(N)O + [H] (hydrogen atom), 99.5
C-H: CC(=O)O[CH]OC(=O)C(N)O + [H] (hydrogen atom), 101.2
N-H: CC(=O)OCOC(=O)C([NH])O + [H] (hydrogen atom), 103.1
O-H: CC(=O)OCOC(=O)C(N)[O] + [H] (hydrogen atom), 108.6

### CSC1CC(=O)N(C)C1

C-S: C[S] + CN1C[CH]CC1=O, 70.5
C-S: [CH3] (methyl radical) + CN1CC([S])CC1=O, 74.3
C-H: CSC1[CH]N(C)C(=O)C1 + [H] (hydrogen atom), 90.4
C-H: CS[C]1CC(=O)N(C)C1 + [H] (hydrogen atom), 91.4
C-H: [CH2]N1CC(SC)CC1=O + [H] (hydrogen atom), 93.0
C-N: CSC1C[N]C(=O)C1 + [CH3] (methyl radical), 93.4
C-H: [CH2]SC1CC(=O)N(C)C1 + [H] (hydrogen atom), 93.8
C-H: CSC1[CH]C(=O)N(C)C1 + [H] (hydrogen atom), 94.0